## Conformers (computed, isolated molecules, atoms numbered as in the SMILES, hydrogens last, ±0.1 kcal/mol)

### CN[C@@]1(F)C[C@H]2NCC[C@]2(C)CN1

conformer: shape | relative energy (kcal/mol)
1: C1-N2-C3-F4 -63°; N2 on C3 equatorial; F4 on C3 axial; N7 on C6 equatorial; C9 on C10 equatorial; C11 on C10 axial | 0.00
2: C1-N2-C3-F4 -172°; N2 on C3 equatorial; F4 on C3 axial; N7 on C6 equatorial; C9 on C10 equatorial; C11 on C10 axial | 0.10
3: C1-N2-C3-F4 51°; N2 on C3 equatorial; F4 on C3 axial; N7 on C6 equatorial; C9 on C10 equatorial; C11 on C10 axial | 0.10
4: C1-N2-C3-F4 67°; N2 on C3 equatorial; F4 on C3 axial; N7 on C6 equatorial; C9 on C10 equatorial; C11 on C10 axial | 1.40
5: C1-N2-C3-F4 176°; N2 on C3 equatorial; F4 on C3 axial; N7 on C6 equatorial; C9 on C10 equatorial; C11 on C10 axial | 1.92

### CN[C@@]1(F)CO[C@@H](C)O[C@@H]1CCC[C@H]1C[C@H](C(N)=O)C1

1: C1-N2-C3-F4 -63°; O9-C10-C11-C12 56°; C10-C11-C12-C13 178°; C11-C12-C13-C14 -179°; C12-C13-C14-C15 68° | 0.00
2: C1-N2-C3-F4 -53°; O9-C10-C11-C12 62°; C10-C11-C12-C13 -179°; C11-C12-C13-C14 -65°; C12-C13-C14-C15 -169° | 0.49
3: C1-N2-C3-F4 -63°; O9-C10-C11-C12 57°; C10-C11-C12-C13 -178°; C11-C12-C13-C14 -66°; C12-C13-C14-C15 -171° | 0.52
4: C1-N2-C3-F4 -62°; O9-C10-C11-C12 67°; C10-C11-C12-C13 91°; C11-C12-C13-C14 -58°; C12-C13-C14-C15 -166°; N2 on C3 equatorial; F4 on C3 axial; C8 on C7 axial; C11 on C10 equatorial | 0.88
5: C1-N2-C3-F4 -51°; O9-C10-C11-C12 64°; C10-C11-C12-C13 -173°; C11-C12-C13-C14 -62°; C12-C13-C14-C15 80° | 1.21

### CN[C@@]1(F)CO[C@@H](C)O[C@H]1CCC[C@H]1C[C@@H](C(N)=O)C1

1: C1-N2-C3-F4 -79°; O9-C10-C11-C12 -66°; C10-C11-C12-C13 179°; C11-C12-C13-C14 -178°; C12-C13-C14-C15 67°; N2 on C3 axial; F4 on C3 equatorial; C8 on C7 equatorial; C11 on C10 equatorial | 0.00
2: C1-N2-C3-F4 -79°; O9-C10-C11-C12 -62°; C10-C11-C12-C13 -57°; C11-C12-C13-C14 -57°; C12-C13-C14-C15 -167°; N2 on C3 axial; F4 on C3 equatorial; C8 on C7 equatorial; C11 on C10 equatorial | 0.31
3: C1-N2-C3-F4 -78°; O9-C10-C11-C12 -65°; C10-C11-C12-C13 -70°; C11-C12-C13-C14 178°; C12-C13-C14-C15 -59°; N2 on C3 axial; F4 on C3 equatorial; C8 on C7 equatorial; C11 on C10 equatorial | 1.83
4: C1-N2-C3-F4 -79°; O9-C10-C11-C12 -60°; C10-C11-C12-C13 -58°; C11-C12-C13-C14 -59°; C12-C13-C14-C15 -167°; N2 on C3 axial; F4 on C3 equatorial; C8 on C7 equatorial; C11 on C10 equatorial | 2.46

### CN[C@@]1(F)CO[C@H](C)O[C@@H]1CCC[C@H]1C[C@@H](C(N)=O)C1

1: C1-N2-C3-F4 -72°; O9-C10-C11-C12 62°; C10-C11-C12-C13 179°; C11-C12-C13-C14 178°; C12-C13-C14-C15 -172°; N2 on C3 equatorial; F4 on C3 axial; C8 on C7 equatorial; C11 on C10 equatorial | 0.00
2: C1-N2-C3-F4 -70°; O9-C10-C11-C12 68°; C10-C11-C12-C13 -174°; C11-C12-C13-C14 -59°; C12-C13-C14-C15 -165°; N2 on C3 equatorial; F4 on C3 axial; C8 on C7 equatorial; C11 on C10 equatorial | 0.05
3: C1-N2-C3-F4 -69°; O9-C10-C11-C12 60°; C10-C11-C12-C13 59°; C11-C12-C13-C14 58°; C12-C13-C14-C15 63°; N2 on C3 equatorial; F4 on C3 axial; C8 on C7 equatorial; C11 on C10 equatorial | 0.21
4: C1-N2-C3-F4 42°; O9-C10-C11-C12 -65°; C10-C11-C12-C13 171°; C11-C12-C13-C14 69°; C12-C13-C14-C15 179°; N2 on C3 equatorial; F4 on C3 axial; C8 on C7 equatorial; C11 on C10 equatorial | 0.26
5: C1-N2-C3-F4 56°; O9-C10-C11-C12 56°; C10-C11-C12-C13 65°; C11-C12-C13-C14 180°; C12-C13-C14-C15 -50° | 2.73

### CN[C@@]1(F)N[C@@H](C)C[C@@H]2[C@H](O)C[C@@]21CC(=O)[C@H]1[C@H](C)[C@@H](C)O[C@@H]1N

1: C1-N2-C3-F4 -59°; C9-C10-O11-H38 -68°; C12-C13-C14-C15 176°; C13-C14-C15-O16 98°; C14-C15-C17-C18 174°; hydrogen bond N2-H···O16 2.06 Å | 0.00
2: C1-N2-C3-F4 -59°; C9-C10-O11-H38 -60°; C12-C13-C14-C15 -68°; C13-C14-C15-O16 81°; C14-C15-C17-C18 -175°; hydrogen bond N2-H···N24 2.29 Å | 2.16
3: C1-N2-C3-F4 62°; C9-C10-O11-H38 -64°; C12-C13-C14-C15 37°; C13-C14-C15-O16 80°; C14-C15-C17-C18 168° | 2.20
4: C1-N2-C3-F4 41°; C9-C10-O11-H38 -65°; C12-C13-C14-C15 -53°; C13-C14-C15-O16 21°; C14-C15-C17-C18 132° | 4.41
5: C1-N2-C3-F4 41°; C9-C10-O11-H38 -64°; C12-C13-C14-C15 -56°; C13-C14-C15-O16 28°; C14-C15-C17-C18 108° | 5.78

### CN[C@@]1(F)N[C@@H](C)C[C@H]2[C@@H](O)C[C@]21CC(=O)[C@H]1[C@H](C)[C@H](C)O[C@@H]1N

1: C1-N2-C3-F4 -54°; C9-C10-O11-H38 53°; C12-C13-C14-C15 -162°; C13-C14-C15-O16 63°; C14-C15-C17-C18 161°; hydrogen bond O11-H···N5 2.02 Å | 0.00
2: C1-N2-C3-F4 -77°; C9-C10-O11-H38 55°; C12-C13-C14-C15 62°; C13-C14-C15-O16 -37°; C14-C15-C17-C18 177°; hydrogen bond O11-H···N5 2.02 Å | 1.62
3: C1-N2-C3-F4 -49°; C9-C10-O11-H38 52°; C12-C13-C14-C15 78°; C13-C14-C15-O16 116°; C14-C15-C17-C18 171°; hydrogen bond O11-H···N5 1.98 Å | 2.74
4: C1-N2-C3-F4 -61°; C9-C10-O11-H38 43°; C12-C13-C14-C15 -157°; C13-C14-C15-O16 24°; C14-C15-C17-C18 92°; hydrogen bond O11-H···N5 1.99 Å | 5.06
5: C1-N2-C3-F4 -52°; C9-C10-O11-H38 162°; C12-C13-C14-C15 69°; C13-C14-C15-O16 -16°; C14-C15-C17-C18 165°; hydrogen bond N2-H···O16 2.07 Å; hydrogen bond N5-H···O11 2.24 Å | 6.56